Tautomers (calculated, isolated molecules, 298.15 K, from a machine-learned potential, ±2 kJ/mol)

tautomer A                   tautomer B                   ΔH (A to B) (kJ/mol)  ΔG (A to B) (kJ/mol)
C=C(O)Oc1ccnc(=O)[nH]1       CC(=O)Oc1ccnc(O)n1           -125.0                -125.2
CC(=O)Oc1ccnc(=O)[nH]1       CC(=O)Oc1ccnc(O)n1           -25.8                 -24.6
C=C(O)Oc1cc[nH]c(=O)n1       CC(=O)Oc1ccnc(O)n1           -77.6                 -81.0
CC(=O)Oc1cc[nH]c(=O)n1       CC(=O)Oc1ccnc(O)n1           -6.9                  -5.4
C=C(O)Oc1ccnc(S(C)(=O)=O)n1  CC(=O)Oc1ccnc(S(C)(=O)=O)n1  -80.2                 -84.0